## Computed effects of one substituent (isolated molecules, 298.15 K, machine-learned potential, ±0.6 kcal/mol)

### Bond dissociation enthalpy

substituent	molecule	product	bond dissociation enthalpy (kcal/mol)
vinyl	C=CCNC(=O)Cc1ccccc1	C=C[CH]NC(=O)Cc1ccccc1 + [H]	79.0
ethynyl	C#CCNC(=O)Cc1ccccc1	C#C[CH]NC(=O)Cc1ccccc1 + [H]	82.1
mercapto	O=C(Cc1ccccc1)NCS	O=C(Cc1ccccc1)N[CH]S + [H]	92.0
ethyl	CCCNC(=O)Cc1ccccc1	CC[CH]NC(=O)Cc1ccccc1 + [H]	93.3
trifluoromethyl	O=C(Cc1ccccc1)NCC(F)(F)F	O=C(Cc1ccccc1)N[CH]C(F)(F)F + [H]	94.6

substituent	molecule	product	bond dissociation enthalpy (kcal/mol)
4-methoxyphenyl	C#CCC(N=O)c1ccc(OC)cc1	C#C[CH2] + COc1ccc([CH]N=O)cc1	43.3
2-thienyl	C#CCC(N=O)c1cccs1	C#C[CH2] + O=N[CH]c1cccs1	45.4
methyl	C#CCC(C)N=O	C#C[CH2] + C[CH]N=O	47.8
H	C#CCCN=O	C#C[CH2] + [CH2]N=O	49.0
chloromethyl	C#CCC(CCl)N=O	C#C[CH2] + O=N[CH]CCl	49.7

### Proton affinity

substituent	molecule	product	proton affinity (kcal/mol)
acetoxy	CC(=O)OCOCOCc1cccs1	CC(=O)OC[OH+]COCc1cccs1	199.4
chloromethyl	ClCCOCOCc1cccs1	ClCC[OH+]COCc1cccs1	200.2
phenoxy	c1ccc(OCOCOCc2cccs2)cc1	c1ccc(OC[OH+]COCc2cccs2)cc1	202.9
vinyl	C=CCOCOCc1cccs1	C=CC[OH+]COCc1cccs1	205.7
tert-butyl	CC(C)(C)COCOCc1cccs1	CC(C)(C)C[OH+]COCc1cccs1	206.7